**Dissociation curves, calculated (isolated molecules, molecules kept rigid in the shapes that they have in contact, zero with the same shapes far apart, machine-learned potential, ±0.1 kcal/mol)**

**CC(=O)[C@@H](N)O and hydrogen sulfide, S, H···S**

distance (Å),interaction energy (kcal/mol)
2.17,-3.6
2.37,-5.6
2.57,-6.0
2.77,-5.7
2.97,-5.1
3.27,-4.1
3.57,-3.1
4.07,-1.9
4.57,-1.2
5.57,-0.4
6.57,-0.2
8.57,-0.1

**C=C[C@@H](O)C#N and phenol, Oc1ccccc1, C···C**

distance (Å),interaction energy (kcal/mol)
2.76,-6.0
2.96,-9.8
3.16,-10.7
3.36,-10.2
3.56,-9.0
3.86,-7.1
4.16,-5.4
4.66,-3.3
5.16,-2.1
6.16,-0.9
7.16,-0.4
9.16,-0.1